Computed reaction enthalpies from bond strengths (isolated molecules, 298.15 K, bond dissociation enthalpies in kcal/mol, ±0.6 kcal/mol):

CC(C)(C)C1CCC(=O)C(N)C1 + CCl → CN + CC(C)(C)C1CCC(=O)C(Cl)C1; broken N-C in CC(C)(C)C1CCC(=O)C(N)C1 78.7, C-Cl in CCl 83.6; formed N-C in CN 84.2, C-Cl in CC(C)(C)C1CCC(=O)C(Cl)C1 74.7; ΔH 162.3 - 158.9 = 3.4 kcal/mol